Enthalpies of homolysis, computed (gas phase, 298.15 K, some bonds left out, from a machine-learned potential, ±0.4 kcal/mol)

O=CC1CCOCC1

{"bond": "C-H", "radicals_formed": "O=CC1[CH]COCC1 + hydrogen atom, [H]", "enthalpy_of_homolysis_kcal_per_mol": 100.6}
{"bond": "C-H", "radicals_formed": "O=CC1C[CH]OCC1 + hydrogen atom, [H]", "enthalpy_of_homolysis_kcal_per_mol": 96.1}
{"bond": "C-H", "radicals_formed": "O=[C]C1CCOCC1 + hydrogen atom, [H]", "enthalpy_of_homolysis_kcal_per_mol": 89.3}
{"bond": "C-H", "radicals_formed": "O=C[C]1CCOCC1 + hydrogen atom, [H]", "enthalpy_of_homolysis_kcal_per_mol": 86.6}
{"bond": "C-C", "radicals_formed": "formyl radical, [CH]=O + [CH]1CCOCC1", "enthalpy_of_homolysis_kcal_per_mol": 82.5}

CCC(N)C(=O)O

{"bond": "C-O", "radicals_formed": "CCC(N)[C]=O + hydroxyl radical, [OH]", "enthalpy_of_homolysis_kcal_per_mol": 108.5}
{"bond": "C-H", "radicals_formed": "[CH2]CC(N)C(=O)O + hydrogen atom, [H]", "enthalpy_of_homolysis_kcal_per_mol": 101.1}
{"bond": "N-H", "radicals_formed": "CCC([NH])C(=O)O + hydrogen atom, [H]", "enthalpy_of_homolysis_kcal_per_mol": 101.1}
{"bond": "C-H", "radicals_formed": "C[CH]C(N)C(=O)O + hydrogen atom, [H]", "enthalpy_of_homolysis_kcal_per_mol": 98.7}
{"bond": "C-C", "radicals_formed": "methyl radical, [CH3] + [CH2]C(N)C(=O)O", "enthalpy_of_homolysis_kcal_per_mol": 90.4}
{"bond": "C-C", "radicals_formed": "CC[CH]N + O=[C]O", "enthalpy_of_homolysis_kcal_per_mol": 86.1}
{"bond": "C-N", "radicals_formed": "CC[CH]C(=O)O + amino radical, [NH2]", "enthalpy_of_homolysis_kcal_per_mol": 80.2}
{"bond": "C-H", "radicals_formed": "CC[C](N)C(=O)O + hydrogen atom, [H]", "enthalpy_of_homolysis_kcal_per_mol": 78.7}
{"bond": "C-C", "radicals_formed": "ethyl radical, [CH2]C + N[CH]C(=O)O", "enthalpy_of_homolysis_kcal_per_mol": 69.6}